Reaction energies, computed (gas phase, 298.15 K, ±0.9 kcal/mol)

reaction: reaction enthalpy (kcal/mol)
NC(=O)c1ccc2ccoc2c1 + ClCl = NC(=O)c1ccc2ccoc2c1Cl + Cl: -25.1
NC(=O)c1ccc2ccoc2c1 + O[N+](=O)[O-] = NC(=O)c1ccc2ccoc2c1[N+](=O)[O-] + O: -21.1
NCc1cc2ccc(-c3ccccc3)cc2o1 + C = CN + Cc1cc2ccc(-c3ccccc3)cc2o1: 3.7
NCc1cc2ccc(-c3ccccc3)cc2o1 + ClCl = NC(Cl)c1cc2ccc(-c3ccccc3)cc2o1 + Cl: -32.4